**Geometry and vibrations (calculated, isolated molecules, Å, at the energy minimum)**

OB(O)C[P@H]CCl, C2H7BClO2P:

Frequencies (harmonic, cm-1): 59, 97, 137, 145, 196, 307, 356, 441, 549, 612, 617, 671, 695, 717, 744, 803, 824, 900, 953, 1036, 1058, 1076, 1154, 1178, 1249, 1364, 1437, 1447, 1453, 2406, 3058, 3088, 3120, 3154, 3811, 3852
Zero-point energy: 2.775 eV
Entropy at 298.15 K (vibrations below 60 cm^-1 counted as 60): 387.7 J/(mol K)
Rotational constants (GHz): 2.406, 1.210, 0.909

14
OB(O)C[P@H]CCl
H -2.63 0.24 -1.90
H -0.78 2.04 0.57
C 1.73 -0.74 -0.12
H 1.94 1.34 1.13
O -1.52 -1.18 -0.35
Cl 1.27 -1.70 1.33
C -0.44 1.00 0.53
B -1.39 0.18 -0.42
H -0.97 -1.57 0.34
H 1.25 -1.22 -0.97
H -0.45 0.59 1.54
H 2.81 -0.84 -0.22
P 1.29 1.05 -0.09
O -2.10 0.84 -1.37

OB(O)C[P@H]Cl, CH5BClO2P:

Frequencies (harmonic, cm-1): 34, 96, 154, 220, 335, 432, 489, 551, 597, 648, 694, 724, 821, 861, 934, 1039, 1064, 1094, 1174, 1370, 1418, 1445, 2386, 3039, 3091, 3823, 3847
Zero-point energy: 2.007 eV
Entropy at 298.15 K (vibrations below 60 cm^-1 counted as 60): 363.7 J/(mol K)
Rotational constants (GHz): 3.948, 1.386, 1.089

11
OB(O)C[P@H]Cl
Cl -0.86 0.38 -2.55
H -1.74 -0.37 0.32
H 0.37 1.95 -0.85
P -0.99 1.56 -0.84
C -0.86 0.27 0.46
O 0.99 -1.27 -0.51
H -1.02 0.80 1.41
O 1.17 -0.54 1.70
H 1.97 -1.06 1.64
H 0.49 -1.17 -1.32
B 0.48 -0.56 0.53

OB(O)[P@H]C[SiH3], CH8BO2PSi:

Frequencies (harmonic, cm-1): 48, 69, 126, 182, 202, 296, 368, 468, 499, 512, 564, 597, 615, 685, 755, 777, 794, 915, 951, 964, 968, 1005, 1025, 1095, 1141, 1296, 1399, 1427, 2238, 2245, 2252, 2377, 3056, 3112, 3834, 3889
Zero-point energy: 2.650 eV
Entropy at 298.15 K (vibrations below 60 cm^-1 counted as 60): 388.0 J/(mol K)
Rotational constants (GHz): 3.212, 1.334, 1.184

14
OB(O)[P@H]C[SiH3]
B -0.22 -1.46 -0.81
H 0.19 -0.32 1.84
O -0.46 -1.80 -2.11
H 0.53 2.73 -0.12
Si -0.28 1.80 0.69
C 0.77 0.36 1.22
H -0.83 2.55 1.85
O -1.13 -1.82 0.13
H -1.87 -2.29 -0.25
H -1.40 1.31 -0.14
P 1.42 -0.63 -0.20
H 1.62 0.70 1.83
H 1.45 0.37 -1.21
H 0.21 -1.51 -2.72

OCCCP, C3H9OP:

Frequencies (harmonic, cm-1): 78, 135, 202, 214, 261, 299, 481, 645, 698, 812, 862, 911, 952, 1066, 1100, 1106, 1124, 1170, 1236, 1274, 1296, 1334, 1386, 1453, 1469, 1484, 1527, 2395, 2404, 3002, 3034, 3040, 3050, 3082, 3104, 3864
Zero-point energy: 3.196 eV
Entropy at 298.15 K (vibrations below 60 cm^-1 counted as 60): 347.0 J/(mol K)
Rotational constants (GHz): 12.004, 1.505, 1.428

14
OCCCP
H 0.85 1.61 2.21
C -0.81 -1.15 -0.70
H -0.45 -0.39 1.26
P 1.60 1.85 1.03
H -2.56 -0.79 -1.49
H 1.04 0.88 -1.09
H 2.51 0.80 1.30
C 0.08 -0.46 0.31
O -2.00 -0.37 -0.84
C 0.51 0.93 -0.14
H 0.96 -1.09 0.48
H -0.30 -1.23 -1.66
H -0.37 1.55 -0.31
H -1.06 -2.16 -0.36

OCCC[P@H]Oc1ccccc1, C9H13O2P:

Frequencies (harmonic, cm-1): 29, 37, 81, 116, 139, 174, 223, 261, 269, 362, 386, 418, 501, 506, 536, 565, 621, 670, 702, 717, 752, 778, 835, 842, 873, 895, 912, 920, 963, 980, 1001, 1019, 1024, 1047, 1075, 1102, 1114, 1165, 1172, 1193, 1196, 1257, 1285, 1318, 1323, 1356, 1384, 1407, 1431, 1453, 1484, 1490, 1517, 1531, 1640, 1646, 2359, 3006, 3032, 3038, 3082, 3093, 3103, 3184, 3189, 3197, 3203, 3213, 3787
Zero-point energy: 5.590 eV
Entropy at 298.15 K (vibrations below 60 cm^-1 counted as 60): 454.1 J/(mol K)
Rotational constants (GHz): 1.547, 0.509, 0.411

25
OCCC[P@H]Oc1ccccc1
C -1.89 -2.07 -0.52
H 3.07 2.10 1.49
H 1.52 0.16 1.48
C -0.41 2.42 -0.16
C 2.10 2.19 1.03
C 1.24 1.10 1.03
H 0.17 4.43 -0.62
O 0.58 -2.36 1.07
H -1.38 2.50 -0.61
H -2.78 -2.40 -1.06
H 2.40 4.24 0.44
H -0.83 -3.92 -0.72
H 0.91 -1.42 -0.74
O -0.85 0.13 0.49
C -0.67 -2.87 -0.97
C 1.72 3.39 0.44
H 1.43 -3.09 -0.60
H -0.57 -2.81 -2.06
H -2.08 -2.22 0.54
H 0.04 -1.61 1.30
C -0.01 1.23 0.44
P -1.76 -0.27 -0.86
C 0.47 3.50 -0.16
H -3.04 0.05 -0.33
C 0.64 -2.40 -0.35

OCCC[P@H]c1ccc(F)cc1, C9H12FOP:

Frequencies (harmonic, cm-1): 32, 51, 68, 110, 146, 171, 245, 272, 341, 347, 378, 417, 419, 459, 479, 525, 624, 640, 654, 720, 768, 833, 833, 845, 849, 857, 884, 958, 963, 988, 1031, 1035, 1039, 1109, 1113, 1126, 1161, 1184, 1215, 1267, 1274, 1301, 1316, 1329, 1383, 1404, 1426, 1431, 1462, 1483, 1512, 1537, 1629, 1643, 2414, 3008, 3026, 3032, 3078, 3087, 3102, 3180, 3184, 3214, 3215, 3764
Zero-point energy: 5.244 eV
Entropy at 298.15 K (vibrations below 60 cm^-1 counted as 60): 456.7 J/(mol K)
Rotational constants (GHz): 1.565, 0.429, 0.383

24
OCCC[P@H]c1ccc(F)cc1
P -1.42 1.00 -0.29
C 0.63 -1.41 3.02
C 0.96 1.40 -2.58
C -1.28 -1.05 1.66
H 1.09 -0.36 -1.37
H 0.33 2.53 -1.12
H -1.31 -1.07 -1.58
H 1.17 1.19 0.97
O 1.18 2.27 -1.48
C -1.01 -0.04 -1.77
C 0.65 0.37 1.44
H -2.29 -1.32 1.36
C 0.46 0.02 -2.18
H 2.31 -0.11 2.75
C 1.30 -0.36 2.43
H -1.64 0.33 -2.59
H -1.14 -2.60 3.15
C -0.65 -1.77 2.66
C -0.64 0.03 1.04
H 1.93 1.31 -3.07
H -2.74 0.54 -0.11
F 1.25 -2.11 3.99
H 0.60 -0.65 -3.03
H 0.27 1.86 -3.30